Relaxed molecules, computed positions (Å). Atoms in the order of the SMILES, hydrogens last

Positions:
C1 1.935 -0.261 2.640
C2 1.387 -0.055 1.443
C3 0.353 0.993 1.178
O4 -0.755 0.428 0.422
C5 -0.505 0.293 -0.883
O6 0.546 0.606 -1.392
C7 -1.650 -0.342 -1.622
C8 -1.321 -1.788 -1.892
C9 -1.742 -2.835 -0.965
O10 -2.430 -2.623 -2.205
B11 0.935 2.299 0.462
O12 0.042 3.184 -0.052
O13 2.255 2.622 0.509
H14 2.722 -0.989 2.779
H15 1.610 0.292 3.512
H16 1.728 -0.619 0.582
H17 -0.108 1.289 2.121
H18 -1.780 0.187 -2.564
H19 -2.563 -0.281 -1.036
H20 -0.443 -1.960 -2.504
H21 -2.302 -2.555 -0.082
H22 -1.184 -3.759 -0.907
H23 0.478 3.946 -0.438
H24 2.791 1.927 0.896

Bonds of each atom but hydrogen, with their lengths:
C1: C2 1.332, H14 1.081, H15 1.083
C2: C1 1.332, C3 1.496, H16 1.084
C3: C2 1.496, O4 1.455, B11 1.599, H17 1.091
O4: C3 1.455, C5 1.336
C5: O4 1.336, O6 1.209, C7 1.503
O6: C5 1.209
C7: C5 1.503, C8 1.507, H18 1.088, H19 1.087
C8: C7 1.507, C9 1.460, O10 1.423, H20 1.084
C9: C8 1.460, O10 1.434, H21 1.082, H22 1.081
O10: C8 1.423, C9 1.434
B11: C3 1.599, O12 1.358, O13 1.360
O12: B11 1.358, H23 0.959
O13: B11 1.360, H24 0.959

Double bonds: C1=C2, C5=O6

C3 [C@H]: H17, O4, B11 anticlockwise seen from C2

SMILES: C=C[C@H](OC(=O)C[C@H]1CO1)B(O)O

---

Positions:
C1 -2.281 0.180 -1.591
S2 -0.584 0.260 -1.156
O3 0.193 -0.509 -2.073
O4 -0.232 1.622 -0.916
O5 -0.671 -0.502 0.220
C6 0.542 -1.146 0.703
C7 1.639 -0.153 1.003
N8 1.180 0.827 1.977
H9 -2.863 0.636 -0.797
H10 -2.385 0.745 -2.513
H11 -2.556 -0.858 -1.741
H12 0.212 -1.640 1.612
H13 0.858 -1.876 -0.042
H14 2.463 -0.723 1.435
H15 2.000 0.284 0.067
H16 0.526 1.457 1.529
H17 1.957 1.396 2.283

Bonds of each atom but hydrogen, with their lengths:
C1: S2 1.754, H9 1.085, H10 1.086, H11 1.084
S2: C1 1.754, O3 1.427, O4 1.427, O5 1.575
O3: S2 1.427
O4: S2 1.427
O5: S2 1.575, C6 1.456
C6: O5 1.456, C7 1.510, H12 1.086, H13 1.090
C7: C6 1.510, N8 1.456, H14 1.091, H15 1.094
N8: C7 1.456, H16 1.013, H17 1.011

Double bonds: S2=O3, S2=O4

SMILES: CS(=O)(=O)OCCN